Vibrations, calculated (gas phase, harmonic):

NCC/C=C\C(=O)CCl, C6H10ClNO

Frequencies (harmonic, cm-1): 21, 55, 79, 120, 167, 182, 227, 282, 330, 405, 438, 467, 600, 721, 749, 793, 828, 865, 899, 907, 949, 1015, 1023, 1035, 1124, 1129, 1177, 1230, 1251, 1283, 1286, 1347, 1387, 1403, 1457, 1473, 1489, 1502, 1667, 1679, 1744, 3039, 3047, 3089, 3090, 3126, 3143, 3177, 3185, 3499, 3578
Zero-point energy: 98.3 kcal/mol
Entropy at 298.15 K (vibrations below 60 cm^-1 counted as 60): 424.7 J/(mol K)
Rotational constants (GHz): 2.692, 0.632, 0.623

NCC/C=C\C(=O)CO, C6H11NO2

Frequencies (harmonic, cm-1): 38, 71, 102, 130, 164, 211, 277, 286, 360, 373, 435, 469, 498, 592, 732, 758, 829, 878, 902, 910, 1008, 1012, 1027, 1037, 1095, 1127, 1165, 1181, 1249, 1258, 1284, 1314, 1348, 1388, 1403, 1447, 1464, 1489, 1493, 1503, 1671, 1680, 1741, 3003, 3034, 3040, 3047, 3091, 3126, 3142, 3166, 3498, 3577, 3710
Zero-point energy: 107.0 kcal/mol
Entropy at 298.15 K (vibrations below 60 cm^-1 counted as 60): 415.5 J/(mol K)
Rotational constants (GHz): 3.335, 0.834, 0.743

NCC/C=C\C(=O)CS, C6H11NOS

Frequencies (harmonic, cm-1): 24, 60, 86, 122, 163, 182, 223, 260, 281, 335, 405, 449, 470, 610, 719, 737, 793, 804, 834, 868, 900, 913, 1006, 1017, 1023, 1036, 1125, 1131, 1176, 1233, 1249, 1262, 1284, 1348, 1387, 1404, 1454, 1466, 1488, 1502, 1668, 1680, 1738, 2701, 3038, 3046, 3079, 3089, 3124, 3141, 3156, 3176, 3496, 3574
Zero-point energy: 103.7 kcal/mol
Entropy at 298.15 K (vibrations below 60 cm^-1 counted as 60): 431.2 J/(mol K)
Rotational constants (GHz): 2.655, 0.657, 0.627

O=C(/C=C/CBr)CBr, C5H6Br2O

Frequencies (harmonic, cm-1): 29, 44, 72, 97, 176, 188, 286, 383, 401, 519, 623, 650, 739, 820, 880, 909, 943, 1004, 1072, 1101, 1172, 1220, 1233, 1240, 1319, 1356, 1466, 1487, 1686, 1754, 3102, 3104, 3169, 3177, 3184, 3194
Zero-point energy: 62.6 kcal/mol
Entropy at 298.15 K (vibrations below 60 cm^-1 counted as 60): 426.1 J/(mol K)
Rotational constants (GHz): 2.666, 0.231, 0.219

O=C(/C=C\CBr)CC(F)(F)F, C6H6BrF3O

Frequencies (harmonic, cm-1): 18, 26, 30, 66, 118, 195, 210, 255, 333, 362, 411, 457, 532, 542, 570, 623, 706, 737, 816, 842, 879, 911, 959, 1013, 1051, 1072, 1171, 1186, 1209, 1233, 1281, 1288, 1314, 1369, 1452, 1472, 1492, 1671, 1750, 3085, 3113, 3158, 3164, 3196, 3219
Zero-point energy: 72.3 kcal/mol
Entropy at 298.15 K (vibrations below 60 cm^-1 counted as 60): 456.2 J/(mol K)
Rotational constants (GHz): 2.688, 0.230, 0.226

O=C(/C=C/CBr)CCc1ccccc1, C12H13BrO

Frequencies (harmonic, cm-1): 14, 24, 43, 56, 66, 96, 141, 165, 210, 259, 282, 337, 355, 410, 491, 524, 542, 565, 612, 629, 666, 711, 762, 773, 809, 848, 859, 878, 908, 930, 987, 1004, 1004, 1013, 1019, 1050, 1072, 1092, 1101, 1148, 1161, 1175, 1198, 1210, 1235, 1236, 1304, 1307, 1328, 1333, 1336, 1363, 1404, 1464, 1486, 1488, 1497, 1534, 1633, 1655, 1690, 1736, 3031, 3065, 3070, 3103, 3114, 3167, 3168, 3168, 3170, 3183, 3186, 3194, 3207
Zero-point energy: 137.3 kcal/mol
Entropy at 298.15 K (vibrations below 60 cm^-1 counted as 60): 512.9 J/(mol K)
Rotational constants (GHz): 0.830, 0.158, 0.141